Calculated conformers (isolated molecules, atoms numbered as in the SMILES, hydrogens last, machine-learned potential, ±0.1 kcal/mol)

**CP(C)[C@@H]1C(=O)NC(=O)[C@H]1N**

conformer,shape,ΔE (kcal/mol)
1,C1-P2-C4-C5 -175°; C8-C10-N11-H21 -57°,0.00
2,C1-P2-C4-C5 41°; C8-C10-N11-H21 58°,0.17
3,C1-P2-C4-C5 -77°; C8-C10-N11-H21 -44°,0.37
4,C1-P2-C4-C5 164°; C8-C10-N11-H21 -43°,1.85
5,C1-P2-C4-C5 38°; C8-C10-N11-H21 -174°,2.93

**CC(C)(C)C1=C[C@@H](O)C1**

conformer,shape,ΔE (kcal/mol)
1,C1-C2-C5-C6 -124°; C6-C7-O8-H21 42°,0.00
2,C1-C2-C5-C6 118°; C6-C7-O8-H21 -179°,0.99

**FC(F)(F)Oc1ccc[nH]1**

conformer,shape,ΔE (kcal/mol)
1,F1-C2-O5-C6 63°; C2-O5-C6-C7 -83°,0.00
2,F1-C2-O5-C6 180°; C2-O5-C6-C7 1°,1.07

14
FC(F)(F)Oc1ccc[nH]1 conformer 1, 0.00 kcal/mol
F -1.80 -0.02 2.01
C -0.83 -0.93 1.94
F -1.20 -1.99 2.64
F 0.25 -0.40 2.50
O -0.59 -1.34 0.67
C -0.14 -0.37 -0.19
C -0.82 0.57 -0.92
C 0.17 1.25 -1.68
C 1.39 0.70 -1.39
N 1.19 -0.30 -0.47
H -1.88 0.74 -0.90
H -0.00 2.06 -2.37
H 2.37 0.92 -1.76
H 1.89 -0.89 -0.07

14
FC(F)(F)Oc1ccc[nH]1 conformer 2, 1.07 kcal/mol
F -1.87 0.52 2.95
C -1.25 0.81 1.82
F -0.33 1.73 2.07
F -2.13 1.35 0.98
O -0.72 -0.33 1.35
C -0.03 -0.27 0.16
C 0.29 0.73 -0.71
C 1.03 0.11 -1.76
C 1.12 -1.23 -1.48
N 0.46 -1.45 -0.29
H 0.03 1.77 -0.62
H 1.44 0.60 -2.63
H 1.60 -2.03 -2.01
H 0.37 -2.32 0.19